Calculated vibrations (gas phase, harmonic):

c1coc([C@@H]2N[C@@H]2C2CCC2)c1, C10H13NO

Harmonic vibrations (cm^-1): 32, 46, 72, 136, 146, 206, 255, 345, 389, 474, 521, 611, 627, 645, 725, 747, 784, 793, 832, 879, 884, 892, 906, 916, 935, 942, 963, 964, 991, 1022, 1047, 1066, 1102, 1116, 1138, 1169, 1184, 1204, 1226, 1229, 1245, 1257, 1258, 1261, 1270, 1284, 1289, 1336, 1396, 1448, 1483, 1487, 1491, 1520, 1554, 1653, 3050, 3053, 3068, 3085, 3115, 3119, 3120, 3133, 3147, 3260, 3276, 3292, 3529
Zero-point energy: 560.1 kJ/mol
Entropy at 298.15 K (vibrations below 60 cm^-1 counted as 60): 428.7 J/(mol K)
Rotational constants (GHz): 1.655, 0.615, 0.531

c1coc([C@@H]2N[C@@H]2[C@@H]2CO2)c1, C8H9NO2

Harmonic vibrations (cm^-1): 41, 62, 82, 166, 212, 263, 322, 409, 498, 549, 611, 642, 718, 749, 828, 842, 857, 882, 885, 896, 915, 939, 963, 983, 1022, 1040, 1099, 1103, 1127, 1158, 1168, 1174, 1183, 1229, 1239, 1254, 1268, 1287, 1351, 1398, 1456, 1503, 1543, 1553, 1653, 3110, 3144, 3153, 3168, 3206, 3261, 3276, 3294, 3536
Zero-point energy: 420.3 kJ/mol
Entropy at 298.15 K (vibrations below 60 cm^-1 counted as 60): 405.9 J/(mol K)
Rotational constants (GHz): 2.171, 0.707, 0.636

c1coc([C@@H]2N[C@@H]2[C@H]2CO2)c1, C8H9NO2

Harmonic vibrations (cm^-1): 41, 76, 86, 168, 199, 264, 327, 440, 529, 598, 611, 637, 712, 748, 814, 839, 860, 882, 893, 897, 910, 946, 964, 987, 1022, 1050, 1089, 1111, 1116, 1159, 1166, 1177, 1184, 1208, 1235, 1251, 1261, 1294, 1395, 1423, 1456, 1484, 1528, 1553, 1655, 3124, 3133, 3143, 3152, 3230, 3261, 3275, 3293, 3538
Zero-point energy: 421.0 kJ/mol
Entropy at 298.15 K (vibrations below 60 cm^-1 counted as 60): 402.1 J/(mol K)
Rotational constants (GHz): 2.210, 0.783, 0.704

c1coc([C@@H]2N[C@H]2[C@@H]2CO2)c1, C8H9NO2

Harmonic vibrations (cm^-1): 48, 73, 98, 140, 197, 251, 346, 450, 459, 589, 611, 661, 740, 750, 781, 830, 876, 881, 890, 903, 911, 951, 979, 1012, 1024, 1059, 1102, 1106, 1133, 1154, 1172, 1175, 1183, 1220, 1236, 1262, 1271, 1299, 1367, 1411, 1431, 1492, 1530, 1555, 1656, 3116, 3134, 3158, 3163, 3215, 3261, 3278, 3293, 3498
Zero-point energy: 421.0 kJ/mol
Entropy at 298.15 K (vibrations below 60 cm^-1 counted as 60): 403.8 J/(mol K)
Rotational constants (GHz): 3.118, 0.615, 0.549

c1coc([C@@H]2N[C@H]2[C@H]2CO2)c1, C8H9NO2

Harmonic vibrations (cm^-1): 53, 71, 90, 141, 208, 254, 317, 442, 456, 611, 621, 669, 728, 745, 786, 830, 880, 882, 894, 900, 907, 944, 969, 1021, 1030, 1085, 1101, 1109, 1117, 1155, 1170, 1175, 1182, 1218, 1238, 1264, 1270, 1300, 1357, 1408, 1440, 1491, 1533, 1555, 1654, 3117, 3141, 3154, 3160, 3216, 3261, 3276, 3294, 3483
Zero-point energy: 420.9 kJ/mol
Entropy at 298.15 K (vibrations below 60 cm^-1 counted as 60): 404.5 J/(mol K)
Rotational constants (GHz): 4.123, 0.540, 0.508

c1csc([C@@H]2N[C@@H]2[C@@H]2CO2)c1, C8H9NOS

Harmonic vibrations (cm^-1): 30, 52, 80, 160, 204, 260, 309, 372, 453, 504, 535, 570, 638, 708, 727, 763, 831, 854, 860, 868, 892, 910, 922, 936, 980, 1039, 1051, 1094, 1100, 1118, 1156, 1158, 1173, 1185, 1242, 1252, 1270, 1286, 1350, 1388, 1426, 1489, 1504, 1543, 1586, 3111, 3139, 3152, 3166, 3207, 3219, 3234, 3257, 3533
Zero-point energy: 411.8 kJ/mol
Entropy at 298.15 K (vibrations below 60 cm^-1 counted as 60): 415.1 J/(mol K)
Rotational constants (GHz): 1.779, 0.621, 0.570